Conformers of CS[C@@H]1CS[C@@H]2[C@H]([C@](S)(CNC(N)=O)CN2C(N)=O)[C@]1(Cl)P(C)C (computed, gas phase, atoms numbered as in the SMILES, hydrogens last, ±0.1 kcal/mol)

conformer: shape, ΔE (kcal/mol)
1: C1-S2-C3-C4 -116°; C7-C8-S9-H33 69°; C7-C8-C10-N11 -163°; C8-C10-N11-C12 92°; C10-N11-C12-N13 -170°; S2 on C3 equatorial; N16 on C6 equatorial; C8 on C7 equatorial; Cl21 on C20 equatorial; P22 on C20 axial, 0.00
2: C1-S2-C3-C4 -97°; C7-C8-S9-H33 -72°; C7-C8-C10-N11 -163°; C8-C10-N11-C12 95°; C10-N11-C12-N13 -171°; S2 on C3 equatorial; N16 on C6 equatorial; C8 on C7 equatorial; Cl21 on C20 equatorial; P22 on C20 axial, 0.09
3: C1-S2-C3-C4 -79°; C7-C8-S9-H33 122°; C7-C8-C10-N11 -166°; C8-C10-N11-C12 -128°; C10-N11-C12-N13 -175°; S2 on C3 equatorial; N16 on C6 equatorial; C8 on C7 equatorial; Cl21 on C20 equatorial; P22 on C20 axial, 0.96
4: C1-S2-C3-C4 -93°; C7-C8-S9-H33 -82°; C7-C8-C10-N11 -164°; C8-C10-N11-C12 95°; C10-N11-C12-N13 -170°; S2 on C3 equatorial; N16 on C6 equatorial; C8 on C7 equatorial; Cl21 on C20 equatorial; P22 on C20 axial, 3.31
5: C1-S2-C3-C4 -76°; C7-C8-S9-H33 -66°; C7-C8-C10-N11 -164°; C8-C10-N11-C12 167°; C10-N11-C12-N13 166°, 5.66